Enthalpies of isomers (computed, isolated molecules, 298.15 K):

C19H28N2OS (±0.3 kcal/mol)

isomer,ΔH relative to the lowest isomer listed (kcal/mol)
CC(=O)Nc1ccc(CCC[C@H]2SCC[C@@H]3CCCC[C@H]32)nc1,3.6
CC(=O)Nc1ccc(CCC[C@H]2SCC[C@H]3CCCC[C@@H]32)nc1,2.9
CC(=O)Nc1ccc(CCC[C@H]2SCC[C@@H]3CCCC[C@@H]32)nc1,2.1
CC(=O)Nc1ccc(CCC[C@H]2SCC[C@H]3CCCC[C@H]32)nc1,0.0

C12H12O3 (±0.7 kcal/mol)

isomer,ΔH relative to the lowest isomer listed (kcal/mol)
C=C[C@H](O/C=C/C(=O)O)c1ccccc1,12.2
O=C(O)C/C=C/C=C\Oc1ccccc1,10.4
C=CCC(=O)CC(=O)Oc1ccccc1,6.5
Cc1ccc(C(=O)CCC(=O)C=O)cc1,1.2
CC(=O)OC/C=C/c1cccc(C=O)c1,0.5
O=CCC(=O)/C=C(\O)Cc1ccccc1,0.0

C11H14N4O5 (±0.3 kcal/mol)

isomer,ΔH relative to the lowest isomer listed (kcal/mol)
N#C[C@]1(C(=O)O[C@H]2C[C@@H]3CNCN[C@H]3O2)N[C@H]1C(=O)O,5.1
N#C[C@]1(C(=O)O[C@@H]2C[C@H]3CNCN[C@H]3O2)N[C@H]1C(=O)O,2.2
N#C[C@]1(C(=O)O[C@H]2C[C@H]3CNCN[C@H]3O2)N[C@H]1C(=O)O,1.5
N#C[C@]1(C(=O)O[C@@H]2C[C@H]3CNCN[C@H]3O2)N[C@@H]1C(=O)O,0.0

C14H16O3 (±0.3 kcal/mol)

isomer,ΔH relative to the lowest isomer listed (kcal/mol)
CC(=O)O[C@H]1CCC(=O)[C@@H](c2ccccc2)C1,1.0
CC(=O)O[C@H]1CCC(=O)[C@H](c2ccccc2)C1,0.0